Calculated electron affinities of radicals (isolated molecules, 298.15 K, machine-learned potential, ±0.5 kcal/mol):

radical: anion; electron affinity (kcal/mol)
CCOC1CC(CC[O])NCC1Cl: CCOC1CC(CC[O-])NCC1Cl; 55.1
CCOC1CC(CCO)[N]CC1Cl: CCOC1CC(CCO)[N-]CC1Cl; 40.5
CCOC1CC([N]C(=O)n2ncnn2)C(F)CN1: CCOC1CC([N-]C(=O)n2ncnn2)C(F)CN1; 92.0
CCOC1CC(NC(=O)n2ncnn2)C(F)C[N]1: CCOC1CC(NC(=O)n2ncnn2)C(F)C[N-]1; 49.2
CCOC1C[C]1C=O: CCOC1C[C-]1C=O; 47.7
CCOC1CC1[NH]: CCOC1CC1[NH-]; 18.5
CCOC1CC2[N]CCC21O: CCOC1CC2[N-]CCC21O; 23.2
CCOC1CCC(C[O])C1: CCOC1CCC(C[O-])C1; 46.3